Geometry and vibrations of CC(=O)/C=C\[C@H](C=O)N(C)C, C8H13NO2 (computed, gas phase, Å, at the energy minimum)

Harmonic vibrations (cm^-1): 26, 62, 79, 103, 131, 156, 174, 200, 257, 261, 269, 315, 350, 384, 449, 461, 499, 605, 641, 719, 760, 804, 871, 914, 980, 1017, 1045, 1053, 1070, 1083, 1118, 1123, 1190, 1209, 1213, 1258, 1306, 1313, 1368, 1392, 1395, 1447, 1453, 1474, 1476, 1483, 1486, 1499, 1511, 1526, 1673, 1750, 1777, 2956, 2961, 2969, 3042, 3074, 3078, 3082, 3111, 3119, 3144, 3152, 3168, 3172
Zero-point energy: 5.468 eV
Entropy at 298.15 K (vibrations below 60 cm^-1 counted as 60): 465.8 J/(mol K)
Rotational constants (GHz): 1.583, 0.730, 0.598

24
CC(=O)/C=C\[C@H](C=O)N(C)C
H -1.502 2.682 -0.747
H 1.336 -3.852 -0.969
C 0.816 1.402 1.294
H 2.680 -2.724 -0.981
H -0.227 3.542 0.117
C -1.131 0.319 0.334
H -0.994 -0.381 1.160
H -0.948 0.167 -1.850
H 0.785 0.688 2.113
C -0.507 2.582 -0.313
H 1.537 1.038 0.548
C 1.880 -3.129 -0.360
O -3.304 0.177 -0.709
H -3.049 1.131 1.052
C -2.622 0.559 0.210
C -0.572 -0.269 -0.932
H 2.296 -3.619 0.513
O 0.724 -1.806 1.243
C 0.341 -1.244 -1.044
N -0.516 1.581 0.744
C 0.950 -2.023 0.068
H 0.201 2.350 -1.120
H 1.170 2.361 1.669
H 0.658 -1.533 -2.039